**Isomers (calculated, gas phase, 298.15 K)**

C7H8O3 (±0.009 eV):

isomer	ΔH relative to the lowest isomer listed (eV)
C#CCC(=O)/C=C(/O)OC	0.647
C#CCC(=O)/C=C(\O)OC	0.000

C10H9FN4O3 (±0.012 eV):

isomer	ΔH relative to the lowest isomer listed (eV)
N#C[C@]1(OC(=O)c2cnccn2)CCN[C@H](F)O1	0.000
N#C[C@]1(OC(=O)c2cnccn2)CCN[C@@H](F)O1	0.091

C3H5N (±0.009 eV):

isomer	ΔH relative to the lowest isomer listed (eV)
NC1C=C1	2.518
CC#CN	1.651
NC1=CC1	2.326
C#CCN (aminomethylacetylene)	1.788
CCC#N	0.000
C=CC=N	0.858
[C-]#[N+]CC	0.980
C[C@H]1C=N1	1.897
C=C=CN	1.647

C6H12 (±0.007 eV):

isomer	ΔH relative to the lowest isomer listed (eV)
C/C=C(\C)CC	0.000
C/C=C(/C)CC	0.000

C10H8F2 (±0.01 eV):

isomer	ΔH relative to the lowest isomer listed (eV)
F/C=C\C=C\c1ccc(F)cc1	0.000
F/C=C/C=C\c1ccc(F)cc1	0.116
F/C=C/C=C/c1ccc(F)cc1	0.026
F/C=C\C=C/c1ccc(F)cc1	0.098

C16H25N3O2 (±0.04 eV):

isomer	ΔH relative to the lowest isomer listed (eV)
c1nnoc1CC[C@]12COC[C@H]1CC[C@@H]1CCNCC[C@H]12	3.085
CCC1(Cc2cc(C)cnc2N(CCN)C(=O)CO)CC1	1.290
CC(C)(CO)[C@H]1CCCCC[C@@H]1C(=O)Cc1cnnnc1	2.936
CC(C)[C@H]1CCCN[C@H](O)[C@@H]1NC(=O)Nc1ccccc1	0.000
C#CN1CC[C@H]2C[C@H](C(=O)N[C@@H]3CCN[C@@H]3C)C[C@H](O)[C@H]21	2.290
C=C[C@H]1C[C@@]2(OC)[C@H](CCN1)CC[C@H](C#N)[C@@H]2NC(C)=O	1.593

C5H11NO2 (±0.008 eV):

isomer	ΔH relative to the lowest isomer listed (eV)
CO/C=C\[C@H](O)CN	0.075
CO/C=C/[C@H](O)CN	0.000

C14H18N4O3 (±0.04 eV):

isomer	ΔH relative to the lowest isomer listed (eV)
c1nc2nnoc2cc1O[C@H]1CC[C@@H]2CCCCN[C@H]2O1	0.921
c1nc2c3c(oc2nc1O[C@H]1CCCNCN1)CCCO3	0.000
Cc1coc(N(C)[C@H]2CCC[C@H]3c4nonc4O[C@@H]3C2)n1	2.118
O/N=C/[C@]12CCO[C@H]1N[C@@H]1C[C@H](OCc3ccnnc3)[C@@H]12	3.121
N#Cc1nc(OC(=O)[C@H]2C[C@H]3CCCNCC[C@@H]32)oc1N	0.117